# Conformers, calculated (gas phase, atoms numbered as in the SMILES, hydrogens last, machine-learned potential, ±0.1 kcal/mol)

## CO[C@@H]1CC[C@H]1Cl

{"conformer": "1", "shape": "C1-O2-C3-C4 177°", "energy_above_the_lowest_kcal_per_mol": 0.00}
{"conformer": "2", "shape": "C1-O2-C3-C4 -77°", "energy_above_the_lowest_kcal_per_mol": 0.75}
{"conformer": "3", "shape": "C1-O2-C3-C4 62°", "energy_above_the_lowest_kcal_per_mol": 2.55}
{"conformer": "4", "shape": "C1-O2-C3-C4 178°", "energy_above_the_lowest_kcal_per_mol": 3.10}
{"conformer": "5", "shape": "C1-O2-C3-C4 48°", "energy_above_the_lowest_kcal_per_mol": 6.48}

## CO[C@@H]1CC[C@@H]1OC[C@@H]1CCC[C@@H](N(C)C)C1

{"conformer": "1", "shape": "C1-O2-C3-C4 174°; C5-C6-O7-C8 79°; C6-O7-C8-C9 -175°; O7-C8-C9-C10 177°; C12-C13-N14-C15 -174°; C8 on C9 axial; N14 on C13 equatorial", "energy_above_the_lowest_kcal_per_mol": 0.00}
{"conformer": "2", "shape": "C1-O2-C3-C4 174°; C5-C6-O7-C8 83°; C6-O7-C8-C9 -170°; O7-C8-C9-C10 -173°; C12-C13-N14-C15 -72°; C8 on C9 axial; N14 on C13 equatorial", "energy_above_the_lowest_kcal_per_mol": 0.62}
{"conformer": "3", "shape": "C1-O2-C3-C4 -166°; C5-C6-O7-C8 -179°; C6-O7-C8-C9 -167°; O7-C8-C9-C10 -179°; C12-C13-N14-C15 -179°; C8 on C9 axial; N14 on C13 equatorial", "energy_above_the_lowest_kcal_per_mol": 0.82}
{"conformer": "4", "shape": "C1-O2-C3-C4 -161°; C5-C6-O7-C8 175°; C6-O7-C8-C9 173°; O7-C8-C9-C10 58°; C12-C13-N14-C15 -78°; C8 on C9 axial; N14 on C13 equatorial", "energy_above_the_lowest_kcal_per_mol": 1.71}
{"conformer": "5", "shape": "C1-O2-C3-C4 -71°; C5-C6-O7-C8 86°; C6-O7-C8-C9 179°; O7-C8-C9-C10 68°; C12-C13-N14-C15 72°; C8 on C9 axial; N14 on C13 equatorial", "energy_above_the_lowest_kcal_per_mol": 1.77}

## CO[C@@H]1CC[C@@H]1OC[C@H]1CCC[C@H](N(C)C)C1

{"conformer": "1", "shape": "C1-O2-C3-C4 -178°; C5-C6-O7-C8 69°; C6-O7-C8-C9 -178°; O7-C8-C9-C10 175°; C12-C13-N14-C15 62°; C8 on C9 equatorial; N14 on C13 axial", "energy_above_the_lowest_kcal_per_mol": 0.00}
{"conformer": "2", "shape": "C1-O2-C3-C4 -174°; C5-C6-O7-C8 64°; C6-O7-C8-C9 -161°; O7-C8-C9-C10 -68°; C12-C13-N14-C15 160°; C8 on C9 axial; N14 on C13 equatorial", "energy_above_the_lowest_kcal_per_mol": 1.95}
{"conformer": "3", "shape": "C1-O2-C3-C4 -175°; C5-C6-O7-C8 -27°; C6-O7-C8-C9 -180°; O7-C8-C9-C10 -62°; C12-C13-N14-C15 58°; C8 on C9 equatorial; N14 on C13 axial", "energy_above_the_lowest_kcal_per_mol": 2.37}
{"conformer": "4", "shape": "C1-O2-C3-C4 -179°; C5-C6-O7-C8 73°; C6-O7-C8-C9 178°; O7-C8-C9-C10 174°; C12-C13-N14-C15 55°", "energy_above_the_lowest_kcal_per_mol": 5.65}
{"conformer": "5", "shape": "C1-O2-C3-C4 -178°; C5-C6-O7-C8 71°; C6-O7-C8-C9 179°; O7-C8-C9-C10 173°; C12-C13-N14-C15 -67°", "energy_above_the_lowest_kcal_per_mol": 5.80}

## CO[C@@H]1CC[C@H]1OC[C@@H]1CCC[C@H](N(C)C)C1

{"conformer": "1", "shape": "C1-O2-C3-C4 177°; C5-C6-O7-C8 -75°; C6-O7-C8-C9 -180°; O7-C8-C9-C10 61°; C12-C13-N14-C15 70°; C8 on C9 equatorial; N14 on C13 equatorial", "energy_above_the_lowest_kcal_per_mol": 0.00}
{"conformer": "2", "shape": "C1-O2-C3-C4 -71°; C5-C6-O7-C8 167°; C6-O7-C8-C9 66°; O7-C8-C9-C10 176°; C12-C13-N14-C15 71°; C8 on C9 equatorial; N14 on C13 equatorial", "energy_above_the_lowest_kcal_per_mol": 0.75}
{"conformer": "3", "shape": "C1-O2-C3-C4 -79°; C5-C6-O7-C8 178°; C6-O7-C8-C9 -174°; O7-C8-C9-C10 -174°; C12-C13-N14-C15 -179°; C8 on C9 equatorial; N14 on C13 equatorial", "energy_above_the_lowest_kcal_per_mol": 3.34}
{"conformer": "4", "shape": "C1-O2-C3-C4 175°; C5-C6-O7-C8 -75°; C6-O7-C8-C9 171°; O7-C8-C9-C10 -68°; C12-C13-N14-C15 -67°", "energy_above_the_lowest_kcal_per_mol": 5.64}
{"conformer": "5", "shape": "C1-O2-C3-C4 -72°; C5-C6-O7-C8 180°; C6-O7-C8-C9 178°; O7-C8-C9-C10 -65°; C12-C13-N14-C15 60°", "energy_above_the_lowest_kcal_per_mol": 5.66}

## CO[C@@H]1CC[C@@]2(Cl)[C@@H]1CNC[C@@]2(CNc1ncn[nH]1)OC

{"conformer": "1", "shape": "C1-O2-C3-C4 -167°; C11-C12-C13-N14 -93°; C12-C13-N14-C15 112°; C13-N14-C15-N16 136°; C11-C12-O20-C21 175°; C5 on C6 axial; Cl7 on C6 equatorial; C3 on C8 equatorial; C13 on C12 axial; O20 on C12 equatorial; hydrogen bond N19-H···N10 1.95 Å", "energy_above_the_lowest_kcal_per_mol": 0.00}
{"conformer": "2", "shape": "C1-O2-C3-C4 -167°; C11-C12-C13-N14 152°; C12-C13-N14-C15 137°; C13-N14-C15-N16 20°; C11-C12-O20-C21 -55°; C5 on C6 axial; Cl7 on C6 equatorial; C3 on C8 equatorial; C13 on C12 axial; O20 on C12 equatorial", "energy_above_the_lowest_kcal_per_mol": 1.16}
{"conformer": "3", "shape": "C1-O2-C3-C4 -73°; C11-C12-C13-N14 147°; C12-C13-N14-C15 165°; C13-N14-C15-N16 16°; C11-C12-O20-C21 -55°; C5 on C6 axial; Cl7 on C6 equatorial; C3 on C8 equatorial; C13 on C12 axial; O20 on C12 equatorial", "energy_above_the_lowest_kcal_per_mol": 1.23}
{"conformer": "4", "shape": "C1-O2-C3-C4 -73°; C11-C12-C13-N14 -47°; C12-C13-N14-C15 -116°; C13-N14-C15-N16 -157°; C11-C12-O20-C21 -43°; C5 on C6 axial; Cl7 on C6 equatorial; C3 on C8 equatorial; C13 on C12 axial; O20 on C12 equatorial", "energy_above_the_lowest_kcal_per_mol": 2.01}
{"conformer": "5", "shape": "C1-O2-C3-C4 -72°; C11-C12-C13-N14 41°; C12-C13-N14-C15 167°; C13-N14-C15-N16 158°; C11-C12-O20-C21 -72°; C5 on C6 axial; Cl7 on C6 equatorial; C3 on C8 equatorial; C13 on C12 axial; O20 on C12 equatorial", "energy_above_the_lowest_kcal_per_mol": 3.62}

## CO[C@@H]1CC[C@@]2(Cl)[C@@H]1CNC[C@]2(CNc1ncn[nH]1)OC

{"conformer": "1", "shape": "C1-O2-C3-C4 -167°; C11-C12-C13-N14 -166°; C12-C13-N14-C15 -115°; C13-N14-C15-N16 -18°; C11-C12-O20-C21 62°; C5 on C6 axial; Cl7 on C6 equatorial; C3 on C8 equatorial; C13 on C12 equatorial; O20 on C12 axial", "energy_above_the_lowest_kcal_per_mol": 0.00}
{"conformer": "2", "shape": "C1-O2-C3-C4 -166°; C11-C12-C13-N14 -171°; C12-C13-N14-C15 159°; C13-N14-C15-N16 11°; C11-C12-O20-C21 47°; C5 on C6 axial; Cl7 on C6 equatorial; C3 on C8 equatorial; C13 on C12 equatorial; O20 on C12 axial", "energy_above_the_lowest_kcal_per_mol": 2.09}
{"conformer": "3", "shape": "C1-O2-C3-C4 -73°; C11-C12-C13-N14 -63°; C12-C13-N14-C15 -174°; C13-N14-C15-N16 -14°; C11-C12-O20-C21 169°; C5 on C6 axial; Cl7 on C6 equatorial; C3 on C8 equatorial; C13 on C12 equatorial; O20 on C12 axial", "energy_above_the_lowest_kcal_per_mol": 2.14}
{"conformer": "4", "shape": "C1-O2-C3-C4 -73°; C11-C12-C13-N14 -165°; C12-C13-N14-C15 -172°; C13-N14-C15-N16 164°; C11-C12-O20-C21 69°; C5 on C6 axial; Cl7 on C6 equatorial; C3 on C8 equatorial; C13 on C12 equatorial; O20 on C12 axial", "energy_above_the_lowest_kcal_per_mol": 2.37}
{"conformer": "5", "shape": "C1-O2-C3-C4 -73°; C11-C12-C13-N14 -168°; C12-C13-N14-C15 152°; C13-N14-C15-N16 -159°; C11-C12-O20-C21 65°; C5 on C6 axial; Cl7 on C6 equatorial; C3 on C8 equatorial; C13 on C12 equatorial; O20 on C12 axial", "energy_above_the_lowest_kcal_per_mol": 2.78}